**Computed conformers (gas phase, atoms numbered as in the SMILES, hydrogens last, ±0.1 kcal/mol)**

O=C(C1CCNCC1)[C@H]1CN[C@@H]2CCNC[C@H]2C1

conformer	shape	relative energy (kcal/mol)
1	O1-C2-C3-C4 -115°; O1-C2-C9-C10 -69°; C2 on C3 equatorial; C2 on C9 equatorial; C13 on C12 equatorial; C16 on C17 equatorial; N11 on C12 equatorial; C18 on C17 equatorial	0.00
2	O1-C2-C3-C4 -118°; O1-C2-C9-C10 -59°; C2 on C3 equatorial; C2 on C9 equatorial; C13 on C12 equatorial; C16 on C17 equatorial; N11 on C12 equatorial; C18 on C17 equatorial	0.01
3	O1-C2-C3-C4 57°; O1-C2-C9-C10 -14°; C2 on C3 equatorial; C2 on C9 equatorial; C13 on C12 equatorial; C16 on C17 equatorial; N11 on C12 equatorial; C18 on C17 equatorial	0.20
4	O1-C2-C3-C4 -74°; O1-C2-C9-C10 -20°; C2 on C3 equatorial; C2 on C9 equatorial; C13 on C12 equatorial; C16 on C17 equatorial; N11 on C12 equatorial; C18 on C17 equatorial	1.19
5	O1-C2-C3-C4 128°; O1-C2-C9-C10 1°	6.00

O=C([C@H]1CCNS1)N(COC(F)(F)F)c1cnc[nH]1

conformer	shape	relative energy (kcal/mol)
1	O1-C2-C3-C4 -21°; O1-C2-N8-C9 -176°; C2-N8-C9-O10 -89°; N8-C9-O10-C11 -168°; C9-O10-C11-F12 -58°; hydrogen bond N19-H···O1 2.01 Å	0.00
2	O1-C2-C3-C4 -10°; O1-C2-N8-C9 6°; C2-N8-C9-O10 89°; N8-C9-O10-C11 -180°; C9-O10-C11-F12 -180°	0.01
3	O1-C2-C3-C4 -14°; O1-C2-N8-C9 -180°; C2-N8-C9-O10 -89°; N8-C9-O10-C11 -169°; C9-O10-C11-F12 62°; hydrogen bond N19-H···O1 2.01 Å	0.25
4	O1-C2-C3-C4 -14°; O1-C2-N8-C9 -180°; C2-N8-C9-O10 -88°; N8-C9-O10-C11 -175°; C9-O10-C11-F12 -179°; hydrogen bond N19-H···O1 2.01 Å	0.27
5	O1-C2-C3-C4 125°; O1-C2-N8-C9 178°; C2-N8-C9-O10 99°; N8-C9-O10-C11 163°; C9-O10-C11-F12 56°; hydrogen bond N19-H···O1 1.97 Å	3.90

O=C([C@H]1CCO[C@H](/C=C/c2[nH]cc3ccccc23)C1)n1cccc1

conformer	shape	relative energy (kcal/mol)
1	O1-C2-C3-C4 -15°; O6-C7-C8-C9 -4°; C8-C9-C10-N11 -2°; O1-C2-N20-C21 -5°; C2 on C3 axial; C8 on C7 equatorial	0.00
2	O1-C2-C3-C4 -16°; O6-C7-C8-C9 -1°; C8-C9-C10-N11 -176°; O1-C2-N20-C21 -4°; C2 on C3 axial; C8 on C7 equatorial	0.32
3	O1-C2-C3-C4 -107°; O6-C7-C8-C9 -1°; C8-C9-C10-N11 171°; O1-C2-N20-C21 4°; C2 on C3 axial; C8 on C7 equatorial	0.56
4	O1-C2-C3-C4 -17°; O6-C7-C8-C9 128°; C8-C9-C10-N11 -176°; O1-C2-N20-C21 176°; C2 on C3 axial; C8 on C7 equatorial	0.95
5	O1-C2-C3-C4 -106°; O6-C7-C8-C9 -2°; C8-C9-C10-N11 1°; O1-C2-N20-C21 -180°	4.74

O=C([C@H]1CCO[C@H](/C=C\c2[nH]cc3ccccc23)C1)n1cccc1

conformer	shape	relative energy (kcal/mol)
1	O1-C2-C3-C4 -110°; O6-C7-C8-C9 156°; C8-C9-C10-N11 5°; O1-C2-N20-C21 -173°; C2 on C3 axial; C8 on C7 equatorial; hydrogen bond N11-H···O1 1.98 Å	0.00
2	O1-C2-C3-C4 -105°; O6-C7-C8-C9 -56°; C8-C9-C10-N11 18°; O1-C2-N20-C21 -177°; C2 on C3 axial; C8 on C7 equatorial; hydrogen bond N11-H···O6 1.84 Å	1.95
3	O1-C2-C3-C4 -12°; O6-C7-C8-C9 166°; C8-C9-C10-N11 -5°; O1-C2-N20-C21 174°; C2 on C3 axial; C8 on C7 equatorial	3.09
4	O1-C2-C3-C4 -105°; O6-C7-C8-C9 9°; C8-C9-C10-N11 1°; O1-C2-N20-C21 -175°; C2 on C3 axial; C8 on C7 equatorial; hydrogen bond N11-H···O6 1.81 Å	3.49
5	O1-C2-C3-C4 -26°; O6-C7-C8-C9 71°; C8-C9-C10-N11 -20°; O1-C2-N20-C21 179°; hydrogen bond N11-H···O6 1.89 Å	5.19

O=C([C@H]1CCO[C@@H](/C=C/c2[nH]cc3ccccc23)C1)n1cccc1

conformer	shape	relative energy (kcal/mol)
1	O1-C2-C3-C4 -99°; O6-C7-C8-C9 0°; C8-C9-C10-N11 -3°; O1-C2-N20-C21 3°; C2 on C3 equatorial; C8 on C7 equatorial	0.00
2	O1-C2-C3-C4 -100°; O6-C7-C8-C9 2°; C8-C9-C10-N11 0°; O1-C2-N20-C21 2°; C2 on C3 equatorial; C8 on C7 equatorial	0.01
3	O1-C2-C3-C4 -99°; O6-C7-C8-C9 130°; C8-C9-C10-N11 3°; O1-C2-N20-C21 2°; C2 on C3 equatorial; C8 on C7 equatorial	0.28
4	O1-C2-C3-C4 -98°; O6-C7-C8-C9 -123°; C8-C9-C10-N11 -169°; O1-C2-N20-C21 -179°; C2 on C3 equatorial; C8 on C7 equatorial	0.94
5	O1-C2-C3-C4 -99°; O6-C7-C8-C9 -121°; C8-C9-C10-N11 -165°; O1-C2-N20-C21 3°; C2 on C3 equatorial; C8 on C7 equatorial	0.96

O=C([C@H]1CCOC1)N1CC[C@H]2CCO[C@@H]2C1

conformer	shape	relative energy (kcal/mol)
1	O1-C2-C3-C4 -96°; O1-C2-N8-C9 3°	0.00
2	O1-C2-C3-C4 -12°; O1-C2-N8-C9 5°	0.85
3	O1-C2-C3-C4 -107°; O1-C2-N8-C9 -171°	0.88